**Computed conformers (isolated molecules, atoms numbered as in the SMILES, hydrogens last, ±0.004 eV)**

**C=CN[C@@H](S)[C@@H](OC(=O)O)[C@@H](C)[C@H]1CCN[C@H]1C/C=N\O**

conformer  shape                                                                                        relative energy (eV)
1          C1-C2-N3-C4 -154°; C2-N3-C4-S5 69°; N3-C4-S5-H27 -162°; N3-C4-C6-O7 55°; C4-C6-O7-C8 -94°    0.000
2          C1-C2-N3-C4 11°; C2-N3-C4-S5 70°; N3-C4-S5-H27 159°; N3-C4-C6-O7 -60°; C4-C6-O7-C8 -105°     0.054
3          C1-C2-N3-C4 -151°; C2-N3-C4-S5 66°; N3-C4-S5-H27 65°; N3-C4-C6-O7 49°; C4-C6-O7-C8 -92°      0.086
4          C1-C2-N3-C4 -173°; C2-N3-C4-S5 95°; N3-C4-S5-H27 166°; N3-C4-C6-O7 -59°; C4-C6-O7-C8 -110°   0.107
5          C1-C2-N3-C4 -148°; C2-N3-C4-S5 -65°; N3-C4-S5-H27 -63°; N3-C4-C6-O7 -72°; C4-C6-O7-C8 -119°  0.190

**C=CN[C@@]1(C(=O)OC)CO[C@@H]2CN[C@@](C)(NO)N[C@@H]21**

conformer  shape                                                                                                                                                                                                            relative energy (eV)
1          C1-C2-N3-C4 -149°; C2-N3-C4-C5 50°; N3-C4-C5-O6 -99°; C4-C5-O7-C8 -175°; N13-C14-N16-O17 -64°; O10 on C11 axial; C15 on C14 equatorial; N16 on C14 axial; C4 on C19 equatorial; hydrogen bond N18-H···O6 2.24 Å  0.000
2          C1-C2-N3-C4 -150°; C2-N3-C4-C5 50°; N3-C4-C5-O6 -95°; C4-C5-O7-C8 -175°; N13-C14-N16-O17 167°; O10 on C11 axial; C15 on C14 equatorial; N16 on C14 axial; C4 on C19 equatorial; hydrogen bond N18-H···O6 2.30 Å  0.045
3          C1-C2-N3-C4 11°; C2-N3-C4-C5 60°; N3-C4-C5-O6 -162°; C4-C5-O7-C8 177°; N13-C14-N16-O17 172°; hydrogen bond O17-H···N18 2.17 Å; hydrogen bond N18-H···O6 2.02 Å                                                   0.073
4          C1-C2-N3-C4 143°; C2-N3-C4-C5 -61°; N3-C4-C5-O6 139°; C4-C5-O7-C8 -177°; N13-C14-N16-O17 -170°; O10 on C11 axial; C15 on C14 equatorial; N16 on C14 axial; C4 on C19 equatorial                                  0.078
5          C1-C2-N3-C4 -23°; C2-N3-C4-C5 84°; N3-C4-C5-O6 155°; C4-C5-O7-C8 -179°; N13-C14-N16-O17 -40°; hydrogen bond N18-H···O6 2.18 Å                                                                                    0.219

**C=CN[C@@]1(C(=O)OC)CO[C@@H]2CN[C@@](C)(NO)N[C@H]21**

conformer  shape                                                                                                                                                                                                                                                  relative energy (eV)
1          C1-C2-N3-C4 -12°; C2-N3-C4-C5 -53°; N3-C4-C5-O6 136°; C4-C5-O7-C8 180°; N13-C14-N16-O17 -179°; O10 on C11 equatorial; C15 on C14 axial; N16 on C14 equatorial; C4 on C19 equatorial; hydrogen bond N3-H···N18 2.27 Å                                   0.000
2          C1-C2-N3-C4 -13°; C2-N3-C4-C5 -53°; N3-C4-C5-O6 135°; C4-C5-O7-C8 180°; N13-C14-N16-O17 -57°; O10 on C11 equatorial; C15 on C14 axial; N16 on C14 equatorial; C4 on C19 equatorial; hydrogen bond N3-H···N18 2.27 Å                                    0.004
3          C1-C2-N3-C4 -13°; C2-N3-C4-C5 -53°; N3-C4-C5-O6 134°; C4-C5-O7-C8 179°; N13-C14-N16-O17 -55°; O10 on C11 equatorial; C15 on C14 axial; N16 on C14 equatorial; C4 on C19 equatorial; hydrogen bond N3-H···N18 2.28 Å; hydrogen bond O17-H···N13 2.18 Å  0.046
4          C1-C2-N3-C4 -14°; C2-N3-C4-C5 -53°; N3-C4-C5-O6 134°; C4-C5-O7-C8 179°; N13-C14-N16-O17 68°; O10 on C11 equatorial; C15 on C14 axial; N16 on C14 equatorial; C4 on C19 equatorial; hydrogen bond O17-H···N18 2.09 Å                                    0.059
5          C1-C2-N3-C4 148°; C2-N3-C4-C5 -55°; N3-C4-C5-O6 -91°; C4-C5-O7-C8 -174°; N13-C14-N16-O17 -179°; O10 on C11 equatorial; C15 on C14 axial; N16 on C14 equatorial; C4 on C19 equatorial                                                                   0.097

**C=CN[C@@]1(C(=O)OC)CO[C@@H]2CN[C@](C)(NO)N[C@H]21**

conformer  shape                                                                                                                                                                                                                relative energy (eV)
1          C1-C2-N3-C4 -12°; C2-N3-C4-C5 -53°; N3-C4-C5-O6 135°; C4-C5-O7-C8 179°; N13-C14-N16-O17 178°; O10 on C11 equatorial; C15 on C14 equatorial; N16 on C14 axial; C4 on C19 equatorial; hydrogen bond N3-H···N18 2.26 Å  0.000
2          C1-C2-N3-C4 -13°; C2-N3-C4-C5 -52°; N3-C4-C5-O6 134°; C4-C5-O7-C8 179°; N13-C14-N16-O17 70°; O10 on C11 equatorial; C15 on C14 equatorial; N16 on C14 axial; C4 on C19 equatorial; hydrogen bond N3-H···N18 2.27 Å   0.016
3          C1-C2-N3-C4 20°; C2-N3-C4-C5 41°; N3-C4-C5-O6 -135°; C4-C5-O7-C8 -180°; N13-C14-N16-O17 65°; O10 on C11 equatorial; C15 on C14 equatorial; N16 on C14 axial; C4 on C19 equatorial                                    0.072
4          C1-C2-N3-C4 147°; C2-N3-C4-C5 -48°; N3-C4-C5-O6 109°; C4-C5-O7-C8 174°; N13-C14-N16-O17 177°; O10 on C11 equatorial; C15 on C14 equatorial; N16 on C14 axial; C4 on C19 equatorial                                   0.089
5          C1-C2-N3-C4 -149°; C2-N3-C4-C5 45°; N3-C4-C5-O6 -134°; C4-C5-O7-C8 180°; N13-C14-N16-O17 65°; O10 on C11 equatorial; C15 on C14 equatorial; N16 on C14 axial; C4 on C19 equatorial                                   0.091

**C=CN[C@@]1(CC)CC[C@@H]2CCN[C@@H]21**

conformer  shape                                                  relative energy (eV)
1          C1-C2-N3-C4 -146°; C2-N3-C4-C5 50°; N3-C4-C5-C6 57°    0.000
2          C1-C2-N3-C4 -148°; C2-N3-C4-C5 -73°; N3-C4-C5-C6 -56°  0.009
3          C1-C2-N3-C4 145°; C2-N3-C4-C5 -56°; N3-C4-C5-C6 -59°   0.044
4          C1-C2-N3-C4 146°; C2-N3-C4-C5 -55°; N3-C4-C5-C6 -61°   0.055
5          C1-C2-N3-C4 -13°; C2-N3-C4-C5 -57°; N3-C4-C5-C6 -58°   0.094

**C=CN[C@@]1(CC)CC[C@@H]2CCN[C@H]21**

conformer  shape                                                                                   relative energy (eV)
1          C1-C2-N3-C4 148°; C2-N3-C4-C5 -51°; N3-C4-C5-C6 -57°                                    0.000
2          C1-C2-N3-C4 -12°; C2-N3-C4-C5 -61°; N3-C4-C5-C6 -175°; hydrogen bond N3-H···N12 2.29 Å  0.059
3          C1-C2-N3-C4 -165°; C2-N3-C4-C5 -92°; N3-C4-C5-C6 61°; hydrogen bond N3-H···N12 2.27 Å   0.098
4          C1-C2-N3-C4 155°; C2-N3-C4-C5 62°; N3-C4-C5-C6 55°                                      0.114